Conformers (computed, isolated molecules, atoms numbered as in the SMILES, hydrogens last, from a machine-learned potential, ±0.1 kcal/mol):

**CCO[C@@H]1CCCc2c(SC)coc21**

conformer	shape	relative energy (kcal/mol)
1	C1-C2-O3-C4 174°; C2-O3-C4-C5 -173°; C8-C9-S10-C11 -75°	0.00
2	C1-C2-O3-C4 176°; C2-O3-C4-C5 -173°; C8-C9-S10-C11 -179°	0.23
3	C1-C2-O3-C4 179°; C2-O3-C4-C5 -85°; C8-C9-S10-C11 71°	0.85
4	C1-C2-O3-C4 63°; C2-O3-C4-C5 173°; C8-C9-S10-C11 72°	0.95

**O=C(c1cccc(C(F)(F)F)c1)n1cnnn1**

conformer	shape	relative energy (kcal/mol)
1	O1-C2-C3-C4 -154°; C6-C7-C8-F9 -150°; O1-C2-N13-C14 10°	0.00
2	O1-C2-C3-C4 -23°; C6-C7-C8-F9 26°; O1-C2-N13-C14 -9°	0.14
3	O1-C2-C3-C4 -30°; C6-C7-C8-F9 90°; O1-C2-N13-C14 150°	4.10
4	O1-C2-C3-C4 145°; C6-C7-C8-F9 31°; O1-C2-N13-C14 148°	4.26

**C=CC(C=C)O/C=C/CC**

conformer	shape	relative energy (kcal/mol)
1	C1-C2-C3-C4 108°; C2-C3-C4-C5 -20°; C2-C3-O6-C7 76°; C3-O6-C7-C8 1°; C7-C8-C9-C10 120°	0.00
2	C1-C2-C3-C4 110°; C2-C3-C4-C5 -114°; C2-C3-O6-C7 77°; C3-O6-C7-C8 0°; C7-C8-C9-C10 120°	0.22
3	C1-C2-C3-C4 114°; C2-C3-C4-C5 -109°; C2-C3-O6-C7 163°; C3-O6-C7-C8 0°; C7-C8-C9-C10 116°	0.24
4	C1-C2-C3-C4 114°; C2-C3-C4-C5 118°; C2-C3-O6-C7 70°; C3-O6-C7-C8 169°; C7-C8-C9-C10 119°	0.38
5	C1-C2-C3-C4 -5°; C2-C3-C4-C5 111°; C2-C3-O6-C7 154°; C3-O6-C7-C8 8°; C7-C8-C9-C10 118°	0.40

**C=CC(C=C)O/C=C\CC**

conformer	shape	relative energy (kcal/mol)
1	C1-C2-C3-C4 119°; C2-C3-C4-C5 116°; C2-C3-O6-C7 -168°; C3-O6-C7-C8 -177°; C7-C8-C9-C10 120°	0.00
2	C1-C2-C3-C4 118°; C2-C3-C4-C5 114°; C2-C3-O6-C7 -169°; C3-O6-C7-C8 178°; C7-C8-C9-C10 -116°	0.01
3	C1-C2-C3-C4 114°; C2-C3-C4-C5 118°; C2-C3-O6-C7 69°; C3-O6-C7-C8 172°; C7-C8-C9-C10 111°	0.03
4	C1-C2-C3-C4 117°; C2-C3-C4-C5 -21°; C2-C3-O6-C7 69°; C3-O6-C7-C8 175°; C7-C8-C9-C10 123°	0.42
5	C1-C2-C3-C4 -4°; C2-C3-C4-C5 114°; C2-C3-O6-C7 157°; C3-O6-C7-C8 169°; C7-C8-C9-C10 110°	0.63